Distorted molecules, calculated positions (Å), relaxed positions (Å), forces (eV/Å, ±0.009) and work on the way back, half of force times distance (eV). Atoms in the order of the SMILES, hydrogens last

## N#CCC/C(F)=N\O

13
positions, relaxed positions, forces, work
N -0.223 -3.052 1.687 -0.198 -3.054 1.689 0.059 -0.518 0.345 0.002
C -0.253 -2.244 0.869 -0.259 -2.217 0.894 -0.091 1.001 -0.466 0.008
C -0.303 -1.125 -0.096 -0.305 -1.141 -0.093 0.720 -1.916 -1.069 0.013
C 0.676 -0.038 0.242 0.696 -0.030 0.256 1.016 0.536 0.681 0.017
C 0.653 1.053 -0.765 0.642 1.056 -0.759 -2.640 1.019 1.313 0.020
F 1.513 0.948 -1.719 1.554 0.978 -1.726 1.206 0.123 -1.279 0.031
N -0.191 2.030 -0.835 -0.171 2.022 -0.850 1.351 -0.857 -0.682 0.022
O -1.140 1.957 0.170 -1.092 1.965 0.207 1.149 -2.127 0.697 0.032
H -0.077 -1.567 -1.109 -0.085 -1.559 -1.075 -0.226 0.516 0.940 0.019
H -1.293 -0.749 -0.127 -1.314 -0.731 -0.120 -0.961 0.382 -0.007 0.014
H 0.441 0.390 1.227 0.447 0.388 1.229 0.044 -0.146 -0.293 0.000
H 1.708 -0.417 0.268 1.707 -0.429 0.291 -0.400 -0.013 0.086 0.001
H -1.603 2.743 0.054 -1.620 2.752 0.054 -1.228 2.000 -0.266 0.019

Sum of the work: 0.198 eV. Energy above the relaxed shape: 0.197 eV

## CC(=O)NC(C)(O)O

17
positions, relaxed positions, forces, work
C 0.145 2.614 -0.533 0.149 2.591 -0.506 1.257 -1.083 0.560 0.023
C 0.041 1.320 0.260 0.049 1.322 0.292 0.107 0.444 1.988 0.033
O -0.015 1.338 1.524 0.010 1.328 1.522 0.066 -0.171 -2.049 0.004
N 0.045 0.152 -0.404 0.012 0.162 -0.393 -0.259 0.486 0.194 0.008
C -0.075 -1.108 0.342 -0.069 -1.118 0.321 0.301 -0.923 -0.741 0.013
C -0.104 -2.235 -0.638 -0.090 -2.250 -0.672 1.706 -0.633 -1.554 0.043
O 1.059 -1.301 1.126 1.057 -1.272 1.130 -0.180 1.328 0.915 0.021
O -1.260 -1.182 1.056 -1.252 -1.168 1.056 0.119 0.631 0.270 0.005
H -0.628 3.250 -0.174 -0.637 3.267 -0.180 -0.516 0.605 0.073 0.007
H 1.140 3.063 -0.288 1.106 3.060 -0.286 -0.887 -0.308 -0.358 0.015
H 0.052 2.396 -1.590 0.069 2.425 -1.577 0.036 0.325 -0.208 0.004
H 0.044 0.161 -1.412 0.045 0.163 -1.395 -0.001 -0.203 0.209 0.002
H -0.934 -2.122 -1.334 -0.962 -2.163 -1.315 -0.140 -0.166 0.213 0.007
H 0.862 -2.209 -1.275 0.821 -2.240 -1.266 -1.449 -0.091 1.117 0.036
H -0.137 -3.201 -0.104 -0.144 -3.183 -0.121 -0.115 0.600 -0.307 0.008
H 1.078 -0.507 1.715 1.069 -0.514 1.727 0.167 -0.845 -0.443 0.000
H -1.226 -0.428 1.661 -1.233 -0.412 1.657 -0.210 0.005 0.118 0.001

Sum of the work: 0.229 eV. Energy above the relaxed shape: 0.235 eV